Proton affinities of C#CC1C=CC(N(C)C)C=C1 (calculated, gas phase, 298.15 K, from a machine-learned potential, ±2 kJ/mol):

ion formed,atom,proton affinity (kJ/mol)
C#CC1C=CC([NH+](C)C)C=C1,N,972.6